**Reaction enthalpies from bond strengths (calculated, isolated molecules, 298.15 K, bond dissociation enthalpies in kJ/mol, from a machine-learned potential, ±2 kJ/mol)**

CCCC(=O)CS(C)(=O)=O + hydrogen bromide (Br) → CS(=O)(=O)CC(=O)CCBr + methane (C); broken C-C in CCCC(=O)CS(C)(=O)=O 375.7, Br-H in hydrogen bromide (Br) 364.7; formed C-Br in CS(=O)(=O)CC(=O)CCBr 293.0, C-H in methane (C) 438.0; ΔH 740.4 - 731.0 = 9.4 kJ/mol

CC(=O)c1cncc(C(N)=O)c1 + chlorine (ClCl) → CC(=O)c1cnc(Cl)c(C(N)=O)c1 + hydrogen chloride (Cl); broken C-H in CC(=O)c1cncc(C(N)=O)c1 439.3, Cl-Cl in chlorine (ClCl) 242.0; formed C-Cl in CC(=O)c1cnc(Cl)c(C(N)=O)c1 370.1, H-Cl in hydrogen chloride (Cl) 431.1; ΔH 681.3 - 801.2 = -119.9 kJ/mol